A distorted molecule, computed positions (Å), relaxed positions (Å), forces (eV/Å, ±0.009) and work on the way back, half of force times distance (eV). Atoms in the order of the SMILES, hydrogens last

## C#CC=S

C1: at (-0.136, 0.062, -1.665); relaxed (-0.165, 0.134, -1.556); force (0.563, -7.780, 9.437); work (0.226)
C2: at (-0.021, 0.112, -0.593); relaxed (-0.020, 0.004, -0.363); force (2.419, -2.002, 23.444); work (2.805)
C3: at (0.137, -0.282, 1.093); relaxed (0.168, -0.175, 1.032); force (-0.823, 3.688, -2.057); work (0.247)
S4: at (-0.473, 0.814, 2.255); relaxed (-0.451, 0.804, 2.168); force (1.092, -2.386, -2.220); work (0.121)
H5: at (-0.199, 0.297, -2.392); relaxed (-0.303, 0.266, -2.600); force (-2.510, 8.042, -28.147); work (2.933)
H6: at (0.834, -1.104, 1.351); relaxed (0.771, -1.033, 1.316); force (-0.742, 0.437, -0.458); work (0.047)

Sum of the work: 6.379 eV. Energy above the relaxed shape: 5.740 eV